Electron affinities of radicals, calculated (isolated molecules, 298.15 K, machine-learned potential, ±2 kJ/mol)

radical: anion | electron affinity (kJ/mol)
[C]#CCCC(Br)CC=O: [C-]#CCCC(Br)CC=O | 328